A relaxed molecule: computed positions (Å); atoms in the order of the SMILES, hydrogens last

atom x y z
C1 0.941 2.645 -3.145
O2 0.939 1.278 -2.756
C3 0.321 1.021 -1.512
O4 -0.923 1.627 -1.400
C5 1.249 1.579 -0.433
O6 0.938 2.522 0.253
C7 0.197 -0.492 -1.412
C8 -0.163 -0.956 -0.027
C9 -1.455 -0.802 0.479
C10 -1.771 -1.199 1.770
C11 -0.801 -1.768 2.599
N12 -1.106 -2.115 3.916
C13 0.492 -1.926 2.101
C14 0.798 -1.524 0.806
H15 1.429 3.280 -2.401
H16 1.504 2.690 -4.071
H17 -0.073 3.004 -3.311
H18 -0.823 2.348 -0.763
H19 2.241 1.107 -0.363
H20 1.148 -0.927 -1.721
H21 -0.554 -0.786 -2.145
H22 -2.219 -0.360 -0.145
H23 -2.779 -1.067 2.144
H24 -0.513 -2.830 4.302
H25 -2.078 -2.321 4.075
H26 1.258 -2.362 2.728
H27 1.807 -1.666 0.438

SMILES: CO[C@](O)(C=O)Cc1ccc(N)cc1